Heats of reaction (computed, isolated molecules, 298.15 K, ±0.6 kcal/mol)

reaction: type, heat of reaction (kcal/mol), Gibbs energy of reaction (kcal/mol)
- NCC1CC(=O)N(Cl)C1 + ClCl = NCC1CC(=O)N(Cl)C1Cl + Cl: chlorination of a saturated carbon, -32.2, -31.2
- NCC1CC(=O)N(Cl)C1 + ClCl = NCC1CN(Cl)C(=O)C1Cl + Cl: chlorination of a saturated carbon, -26.3, -25.8
- NCC1CC(=O)N(Cl)C1 + C = CC1CC(=O)N(Cl)C1 + CN: exchange of groups with methane, 4.9, 3.1